## Calculated proton affinities (gas phase, 298.15 K, ±0.02 eV)

### COC(=O)C(O)C=CC(N)=O

ion formed: atom | proton affinity (eV)
COC(=O)C(O)C=CC(N)=[OH+]: O | 9.588

### CSc1ccc2c(OC(C)=O)c[nH]c2c1

C[SH+]c1ccc2c(OC(C)=O)c[nH]c2c1: S | 9.021
CSc1ccc2c(OC(C)=[OH+])c[nH]c2c1: O | 8.897
CSc1ccc2c([OH+]C(C)=O)c[nH]c2c1: O | 8.060

### CC(=O)Nc1ccc(C(C)=O)cn1

CC(=O)Nc1ccc(C(C)=O)c[nH+]1: N | 9.794
CC(=O)c1ccc(NC(C)=[OH+])nc1: O | 9.526

### CC(=O)CCNC(=O)C(N)c1ccco1

CC(=O)CCNC(=O)C([NH3+])c1ccco1: N | 9.946
CC(=O)CCNC(=[OH+])C(N)c1ccco1: O | 9.914

### C=CC1CNCCO1

C=CC1C[NH2+]CCO1: N | 9.626
C=CC1CNCC[OH+]1: O | 8.710

### CSC1CC(C#N)OC1=O

CSC1CC(C#N)OC1=[OH+]: O | 8.292
C[SH+]C1CC(C#N)OC1=O: S | 8.158
CSC1CC(C#[NH+])OC1=O: N | 8.044

### O=C(O)CC1CN1

O=C(O)CC1C[NH2+]1: N | 9.718

### C=CC1CCC(C(N)=O)CC1

C=CC1CCC(C(N)=[OH+])CC1: O | 9.262

### C=CC(NC(C)=O)OC#N

C=CC(NC(C)=[OH+])OC#N: O | 8.737

### CC(C)(CCCO)c1ccc(N)nc1

CC(C)(CCCO)c1ccc(N)[nH+]c1: N | 10.165
CC(C)(CCCO)c1ccc([NH3+])nc1: N | 9.335
CC(C)(CCC[OH2+])c1ccc(N)nc1: O | 8.827

### COC1C=C(F)C1

C[OH+]C1C=C(F)C1: O | 8.319

### C=CCC#N

C=CCC#[NH+]: N | 8.168